# Conformers, computed (gas phase, atoms numbered as in the SMILES, hydrogens last, machine-learned potential, ±0.4 kJ/mol)

## NCc1cnc(NC[C@H]2CCC[C@H]3SCCCC[C@H]23)n1C(N)=O

conformer: shape | ΔE (kJ/mol)
- 1: H24-N1-C2-C3 -58°; N1-C2-C3-C4 114°; N5-C6-N7-C8 12°; C6-N7-C8-C9 177°; N7-C8-C9-C10 61°; C8 on C9 equatorial; S14 on C13 equatorial; C18 on C19 equatorial; hydrogen bond N7-H···O23 1.94 Å; hydrogen bond N22-H···N1 1.89 Å | 0.0
- 2: H24-N1-C2-C3 175°; N1-C2-C3-C4 -114°; N5-C6-N7-C8 -5°; C6-N7-C8-C9 -103°; N7-C8-C9-C10 65°; hydrogen bond N7-H···O23 1.91 Å; hydrogen bond N22-H···N1 1.88 Å | 4.2
- 3: H24-N1-C2-C3 57°; N1-C2-C3-C4 -114°; N5-C6-N7-C8 -12°; C6-N7-C8-C9 -107°; N7-C8-C9-C10 62°; hydrogen bond N7-H···O23 1.91 Å; hydrogen bond N22-H···N1 1.88 Å | 11.0
- 4: H24-N1-C2-C3 57°; N1-C2-C3-C4 -114°; N5-C6-N7-C8 -4°; C6-N7-C8-C9 83°; N7-C8-C9-C10 71°; hydrogen bond N7-H···O23 1.93 Å; hydrogen bond N22-H···N1 1.88 Å | 16.6
- 5: H24-N1-C2-C3 58°; N1-C2-C3-C4 -114°; N5-C6-N7-C8 -7°; C6-N7-C8-C9 -100°; N7-C8-C9-C10 65°; hydrogen bond N7-H···O23 1.92 Å; hydrogen bond N22-H···N1 1.87 Å | 18.6

## NCc1cnc(NC[C@H]2CCC[C@@H]3SCCCC[C@H]23)n1C(N)=O

- 1: H24-N1-C2-C3 57°; N1-C2-C3-C4 -114°; N5-C6-N7-C8 -16°; C6-N7-C8-C9 -70°; N7-C8-C9-C10 150°; C8 on C9 equatorial; S14 on C13 axial; C18 on C19 equatorial; hydrogen bond N7-H···O23 1.93 Å; hydrogen bond N22-H···N1 1.88 Å | 0.0
- 2: H24-N1-C2-C3 57°; N1-C2-C3-C4 -113°; N5-C6-N7-C8 -9°; C6-N7-C8-C9 163°; N7-C8-C9-C10 173°; hydrogen bond N7-H···O23 1.95 Å; hydrogen bond N22-H···N1 1.88 Å | 8.7
- 3: H24-N1-C2-C3 -170°; N1-C2-C3-C4 110°; N5-C6-N7-C8 -21°; C6-N7-C8-C9 -88°; N7-C8-C9-C10 -75°; C8 on C9 axial; S14 on C13 equatorial; C18 on C19 axial; hydrogen bond N7-H···O23 1.89 Å; hydrogen bond N22-H···N1 1.84 Å | 9.8
- 4: H24-N1-C2-C3 -175°; N1-C2-C3-C4 114°; N5-C6-N7-C8 3°; C6-N7-C8-C9 -109°; N7-C8-C9-C10 61°; hydrogen bond N7-H···O23 1.91 Å; hydrogen bond N22-H···N1 1.87 Å | 15.9
- 5: H24-N1-C2-C3 -176°; N1-C2-C3-C4 113°; N5-C6-N7-C8 11°; C6-N7-C8-C9 -160°; N7-C8-C9-C10 -64°; C8 on C9 axial; S14 on C13 equatorial; C18 on C19 axial; hydrogen bond N7-H···O23 1.93 Å; hydrogen bond N22-H···N1 1.88 Å | 16.9

## COC(=O)N1CCC(N)CC1

- 1: C1-O2-C3-O4 -1°; O2-C3-N5-C6 9°; C7-C8-N9-H20 -61° | 0.0
- 2: C1-O2-C3-O4 -1°; O2-C3-N5-C6 10°; C7-C8-N9-H20 -180° | 0.1
- 3: C1-O2-C3-O4 -2°; O2-C3-N5-C6 174°; C7-C8-N9-H20 -61° | 0.1
- 4: C1-O2-C3-O4 2°; O2-C3-N5-C6 -169°; C7-C8-N9-H20 178° | 0.7
- 5: C1-O2-C3-O4 -1°; O2-C3-N5-C6 10°; C7-C8-N9-H20 60° | 6.9

## C=C[C@H](CBr)CC=O

- 1: C1-C2-C3-C4 -115°; C2-C3-C4-Br5 -65°; C2-C3-C6-C7 -169°; C3-C6-C7-O8 4° | 0.0
- 2: C1-C2-C3-C4 -117°; C2-C3-C4-Br5 176°; C2-C3-C6-C7 63°; C3-C6-C7-O8 1° | 1.6
- 3: C1-C2-C3-C4 -125°; C2-C3-C4-Br5 -66°; C2-C3-C6-C7 -77°; C3-C6-C7-O8 -13° | 4.1
- 4: C1-C2-C3-C4 -122°; C2-C3-C4-Br5 65°; C2-C3-C6-C7 -167°; C3-C6-C7-O8 3° | 6.0
- 5: C1-C2-C3-C4 128°; C2-C3-C4-Br5 -68°; C2-C3-C6-C7 -75°; C3-C6-C7-O8 -13° | 7.9

## CC#C[C@H](O)/C=C\c1ccc(F)cc1

- 1: C3-C4-O5-H19 -55°; C3-C4-C6-C7 -145°; C6-C7-C8-C9 -37° | 0.0
- 2: C3-C4-O5-H19 45°; C3-C4-C6-C7 -100°; C6-C7-C8-C9 -144° | 0.1
- 3: C3-C4-O5-H19 37°; C3-C4-C6-C7 -142°; C6-C7-C8-C9 143° | 0.6
- 4: C3-C4-O5-H19 36°; C3-C4-C6-C7 -142°; C6-C7-C8-C9 -39° | 0.6
- 5: C3-C4-O5-H19 179°; C3-C4-C6-C7 -105°; C6-C7-C8-C9 38° | 3.0

## c1ccc(C[C@H]2O[C@@H]2Oc2ccccc2)cc1

- 1: C3-C4-C5-C6 -67°; C4-C5-C6-O7 79°; O7-C8-O9-C10 85°; C8-O9-C10-C11 162° | 0.0
- 2: C3-C4-C5-C6 -88°; C4-C5-C6-O7 -166°; O7-C8-O9-C10 83°; C8-O9-C10-C11 -17° | 0.2
- 3: C3-C4-C5-C6 -88°; C4-C5-C6-O7 -163°; O7-C8-O9-C10 84°; C8-O9-C10-C11 164° | 0.2
- 4: C3-C4-C5-C6 -103°; C4-C5-C6-O7 -166°; O7-C8-O9-C10 85°; C8-O9-C10-C11 162° | 0.2
- 5: C3-C4-C5-C6 -71°; C4-C5-C6-O7 -151°; O7-C8-O9-C10 -159°; C8-O9-C10-C11 -172° | 3.3